## Bond lengths and angles, computed (gas phase, atoms numbered as in the SMILES, hydrogens last)

### O=C(CB(O)O)C[C@H](O)C1CC1

| bond | length (Å) |
| --- | --- |
| O1=C2 | 1.220 |
| C2-C3 | 1.505 |
| C3-B4 | 1.588 |
| B4-O5 | 1.360 |
| B4-O6 | 1.354 |
| C2-C7 | 1.506 |
| C7-C8 | 1.517 |
| C8-O9 | 1.427 |
| C8-C10 | 1.501 |
| C10-C11 | 1.507 |
| C11-C12 | 1.502 |
| C12-C10 | 1.500 |

| angle | value (degrees) |
| --- | --- |
| O1-C2-C3 | 120.8 |
| O1-C2-C7 | 121.9 |
| C3-C2-C7 | 117.3 |
| C2-C3-B4 | 113.4 |
| C3-B4-O5 | 117.9 |
| C3-B4-O6 | 121.9 |
| O5-B4-O6 | 120.2 |
| C2-C7-C8 | 115.2 |
| C7-C8-O9 | 105.3 |
| C7-C8-C10 | 112.7 |
| O9-C8-C10 | 110.7 |
| C8-C10-C11 | 118.5 |
| C8-C10-C12 | 120.3 |
| C11-C10-C12 | 60.0 |

### Cc1cccc(NC[N+](=O)[O-])c1

| bond | length (Å) |
| --- | --- |
| C1-C2 | 1.502 |
| C2:C3 | 1.391 |
| C3:C4 | 1.392 |
| C4:C5 | 1.384 |
| C5:C6 | 1.396 |
| C6-N7 | 1.407 |
| N7-C8 | 1.399 |
| C8-N9 | 1.540 |
| N9=O10 | 1.216 |
| N9-O11 | 1.220 |
| C6:C12 | 1.393 |
| C12:C2 | 1.396 |

| angle | value (degrees) |
| --- | --- |
| C1-C2-C3 | 121.0 |
| C1-C2-C12 | 119.8 |
| C3-C2-C12 | 119.2 |
| C2-C3-C4 | 120.1 |
| C3-C4-C5 | 120.6 |
| C4-C5-C6 | 119.8 |
| C5-C6-N7 | 118.3 |
| C5-C6-C12 | 119.4 |
| N7-C6-C12 | 122.2 |
| C6-N7-C8 | 120.4 |
| N7-C8-N9 | 113.9 |
| C8-N9-O10 | 117.4 |
| C8-N9-O11 | 116.4 |
| O10-N9-O11 | 126.2 |

### CC(C)(C)c1nncc2c1[C@H](S(N)(=O)=O)CCC2

| bond | length (Å) |
| --- | --- |
| C1-C2 | 1.529 |
| C2-C3 | 1.538 |
| C2-C4 | 1.533 |
| C2-C5 | 1.542 |
| C5:N6 | 1.342 |
| N6:N7 | 1.324 |
| N7:C8 | 1.324 |
| C8:C9 | 1.392 |
| C9:C10 | 1.394 |
| C10-C11 | 1.510 |
| C11-S12 | 1.807 |
| S12-N13 | 1.646 |
| S12=O14 | 1.430 |
| S12=O15 | 1.430 |
| C11-C16 | 1.527 |
| C16-C17 | 1.519 |
| C17-C18 | 1.523 |
| C10:C5 | 1.418 |
| C18-C9 | 1.509 |

| angle | value (degrees) |
| --- | --- |
| C1-C2-C3 | 106.5 |
| C1-C2-C4 | 108.7 |
| C1-C2-C5 | 117.0 |
| C3-C2-C4 | 108.9 |
| C3-C2-C5 | 107.0 |
| C4-C2-C5 | 108.5 |
| C2-C5-N6 | 109.7 |
| C2-C5-C10 | 129.8 |
| N6-C5-C10 | 120.5 |
| C5-N6-N7 | 122.5 |
| N6-N7-C8 | 118.4 |
| N7-C8-C9 | 123.9 |
| C8-C9-C10 | 117.4 |
| C8-C9-C18 | 117.8 |